Conformers, calculated (isolated molecules, atoms numbered as in the SMILES, hydrogens last, from a machine-learned potential, ±0.1 kcal/mol)

C=C(CO/C=C\NC(C)=O)OC

conformer: shape | relative energy (kcal/mol)
- 1: C1-C2-C3-O4 -125°; C2-C3-O4-C5 67°; C3-O4-C5-C6 -119°; C5-C6-N7-C8 180°; C6-N7-C8-C9 -178° | 0.00
- 2: C1-C2-C3-O4 -2°; C2-C3-O4-C5 -78°; C3-O4-C5-C6 169°; C5-C6-N7-C8 -180°; C6-N7-C8-C9 -178° | 0.27
- 3: C1-C2-C3-O4 -119°; C2-C3-O4-C5 66°; C3-O4-C5-C6 -178°; C5-C6-N7-C8 -179°; C6-N7-C8-C9 177° | 0.71
- 4: C1-C2-C3-O4 -2°; C2-C3-O4-C5 175°; C3-O4-C5-C6 160°; C5-C6-N7-C8 179°; C6-N7-C8-C9 180° | 1.12
- 5: C1-C2-C3-O4 -114°; C2-C3-O4-C5 -177°; C3-O4-C5-C6 158°; C5-C6-N7-C8 -180°; C6-N7-C8-C9 -180° | 1.47

C=C(CO/C=C/NC(C)=O)OC(C)=O

- 1: C1-C2-C3-O4 -7°; C2-C3-O4-C5 -82°; C3-O4-C5-C6 9°; C5-C6-N7-C8 -170°; C6-N7-C8-C9 -1° | 0.00
- 2: C1-C2-C3-O4 61°; C2-C3-O4-C5 75°; C3-O4-C5-C6 -3°; C5-C6-N7-C8 -179°; C6-N7-C8-C9 -180° | 0.07
- 3: C1-C2-C3-O4 138°; C2-C3-O4-C5 -73°; C3-O4-C5-C6 -1°; C5-C6-N7-C8 180°; C6-N7-C8-C9 -178° | 0.29
- 4: C1-C2-C3-O4 -132°; C2-C3-O4-C5 -179°; C3-O4-C5-C6 -1°; C5-C6-N7-C8 178°; C6-N7-C8-C9 -180° | 0.47
- 5: C1-C2-C3-O4 -138°; C2-C3-O4-C5 72°; C3-O4-C5-C6 0°; C5-C6-N7-C8 177°; C6-N7-C8-C9 180° | 0.53

C=C(CO/C=C\NC(C)=O)OC(C)=O

- 1: C1-C2-C3-O4 121°; C2-C3-O4-C5 98°; C3-O4-C5-C6 -140°; C5-C6-N7-C8 168°; C6-N7-C8-C9 -176° | 0.00
- 2: C1-C2-C3-O4 101°; C2-C3-O4-C5 -98°; C3-O4-C5-C6 118°; C5-C6-N7-C8 179°; C6-N7-C8-C9 178°; hydrogen bond N7-H···O14 1.97 Å | 0.29
- 3: C1-C2-C3-O4 -126°; C2-C3-O4-C5 -96°; C3-O4-C5-C6 131°; C5-C6-N7-C8 -166°; C6-N7-C8-C9 179° | 0.51
- 4: C1-C2-C3-O4 4°; C2-C3-O4-C5 -175°; C3-O4-C5-C6 -153°; C5-C6-N7-C8 -179°; C6-N7-C8-C9 180° | 2.57

C=C(CO/C=C/NC(C)=O)c1ccc(C#N)cc1

- 1: C1-C2-C3-O4 127°; C2-C3-O4-C5 178°; C3-O4-C5-C6 1°; C5-C6-N7-C8 179°; C6-N7-C8-C9 178° | 0.00
- 2: C1-C2-C3-O4 -128°; C2-C3-O4-C5 -179°; C3-O4-C5-C6 -1°; C5-C6-N7-C8 -179°; C6-N7-C8-C9 -178° | 0.01
- 3: C1-C2-C3-O4 -3°; C2-C3-O4-C5 179°; C3-O4-C5-C6 1°; C5-C6-N7-C8 180°; C6-N7-C8-C9 179° | 0.42
- 4: C1-C2-C3-O4 -128°; C2-C3-O4-C5 -173°; C3-O4-C5-C6 172°; C5-C6-N7-C8 2°; C6-N7-C8-C9 179° | 1.68